Tautomers (computed, gas phase, 298.15 K, ±0.02 eV):

tautomer A: tautomer B; ΔH (A to B) (eV); ΔG (A to B) (eV); B at equilibrium (%)
Cc1nc(N(C)C)[nH]c1C(Br)Br: Cc1[nH]c(N(C)C)nc1C(Br)Br; 0.070; 0.077; 5